Enthalpies of homolysis of O=C[SiH2]C[N+](=O)[O-], calculated (isolated molecules, 298.15 K, machine-learned potential, ±1.8 kJ/mol)

bond: radicals formed; enthalpy of homolysis (kJ/mol)
C-N: [CH2][SiH2]C=O + O=[N+][O-]; 239
C-Si: [CH]=O + O=[N+]([O-])C[SiH2]; 299
C-H: O=[C][SiH2]C[N+](=O)[O-] + [H]; 338
C-Si: O=C[SiH2] + [CH2][N+](=O)[O-]; 350
Si-H: O=C[SiH]C[N+](=O)[O-] + [H]; 378
C-H: O=C[SiH2][CH][N+](=O)[O-] + [H]; 405